Bond strengths, calculated (gas phase, 298.15 K, some bonds left out, machine-learned potential, ±0.4 kcal/mol)

COC(=N)CC(N)=O

| bond | radicals formed | bond dissociation enthalpy (kcal/mol) |
| --- | --- | --- |
| C-O | [CH3] + N=C([O])CC(N)=O | 79.4 |
| C-C | [CH2]C(=N)OC + N[C]=O | 81.1 |
| C-H | COC(=N)[CH]C(N)=O + [H] | 90.9 |
| C-C | CO[C]=N + [CH2]C(N)=O | 91.0 |
| C-O | C[O] + N=[C]CC(N)=O | 97.1 |
| N-H | COC(=[N])CC(N)=O + [H] | 99.0 |
| C-H | [CH2]OC(=N)CC(N)=O + [H] | 99.7 |
| C-N | COC(=N)C[C]=O + [NH2] | 100.2 |
| N-H | COC(=N)CC([NH])=O + [H] | 113.5 |

OB(O)CO[SiH3]

| bond | radicals formed | bond dissociation enthalpy (kcal/mol) |
| --- | --- | --- |
| C-H | OB(O)[CH]O[SiH3] + [H] | 89.3 |
| C-O | [CH2]B(O)O + [O][SiH3] | 91.7 |
| Si-H | OB(O)CO[SiH2] + [H] | 92.9 |
| C-B | O[B]O + [CH2]O[SiH3] | 101.1 |
| O-Si | [O]CB(O)O + [SiH3] | 110.0 |
| O-H | [O]B(O)CO[SiH3] + [H] | 116.4 |
| B-O | [OH] + O[B]CO[SiH3] | 150.7 |

ON=CB(O)O

| bond | radicals formed | bond dissociation enthalpy (kcal/mol) |
| --- | --- | --- |
| N-O | [OH] + [N]=CB(O)O | 61.8 |
| O-H | [O]N=CB(O)O + [H] | 81.3 |
| C-B | [CH]=NO + O[B]O | 112.5 |
| O-H | [O]B(O)C=NO + [H] | 117.8 |
| B-O | O[B]C=NO + [OH] | 152.3 |

C=Cc1nc(C=O)co1

| bond | radicals formed | bond dissociation enthalpy (kcal/mol) |
| --- | --- | --- |
| C-H | C=Cc1nc([C]=O)co1 + [H] | 92.5 |
| C-C | C=Cc1n[c]co1 + [CH]=O | 104.4 |
| C-H | C=[C]c1nc(C=O)co1 + [H] | 108.5 |
| C-H | [CH]=Cc1nc(C=O)co1 + [H] | 112.8 |
| C-H | C=Cc1nc(C=O)[c]o1 + [H] | 122.1 |
| C-C | [CH]=C + O=Cc1co[c]n1 | 126.3 |